Calculated proton affinities (isolated molecules, 298.15 K, ±0.02 eV):

COc1ccc2ccc(CN)cc2n1

ion formed: atom; proton affinity (eV)
COc1ccc2ccc(CN)cc2[nH+]1: N; 10.040
COc1ccc2ccc(C[NH3+])cc2n1: N; 9.643
C[OH+]c1ccc2ccc(CN)cc2n1: O; 8.281

C=Cc1cc2cccc(OC)c2[nH]1

C=Cc1cc2cccc([OH+]C)c2[nH]1: O; 8.159

C=Cc1nc(C=O)co1

C=Cc1[nH+]c(C=O)co1: N; 9.196
C=Cc1nc(C=[OH+])co1: O; 8.733

NC(=O)C[SiH2]c1ccco1

NC(=[OH+])C[SiH2]c1ccco1: O; 9.523

COc1cc2cccc(C=O)c2[nH]1

COc1cc2cccc(C=[OH+])c2[nH]1: O; 9.103
C[OH+]c1cc2cccc(C=O)c2[nH]1: O; 7.748

CC(=O)CC(C)(C)C(C)=O

CC(=O)C(C)(C)CC(C)=[OH+]: O; 9.394
CC(=O)CC(C)(C)C(C)=[OH+]: O; 9.392

CN(CP(C)C)C(=O)CC1CCC1

CN(C[PH+](C)C)C(=O)CC1CCC1: P; 10.025
CN(CP(C)C)C(=[OH+])CC1CCC1: O; 9.740

CCCNc1cccc(S(C)(=O)=O)c1

CCC[NH2+]c1cccc(S(C)(=O)=O)c1: N; 9.319
CCCNc1cccc(S(C)(=O)=[OH+])c1: O; 8.846

NC1CC1C(F)(F)F

[NH3+]C1CC1C(F)(F)F: N; 9.021

COc1c[nH]c2cc(C(C)(C)C)ccc12

C[OH+]c1c[nH]c2cc(C(C)(C)C)ccc12: O; 8.406

N#Cc1nc(-c2ccccc2)cs1

N#Cc1[nH+]c(-c2ccccc2)cs1: N; 9.026
[NH+]#Cc1nc(-c2ccccc2)cs1: N; 8.241